## Computed tautomers (gas phase, 298.15 K, machine-learned potential, ±0.5 kcal/mol)

{"tautomer_a": "C=C(O)NCOC(=O)c1cccc(S(C)(=O)=O)c1", "tautomer_b": "CC(=O)NCOC(=O)c1cccc(S(C)(=O)=O)c1", "delta_h_a_to_b_kcal_per_mol": -23.8, "delta_g_a_to_b_kcal_per_mol": -24.6}
{"tautomer_a": "CC(O)=NCOC(=O)c1cccc(S(C)(=O)=O)c1", "tautomer_b": "CC(=O)NCOC(=O)c1cccc(S(C)(=O)=O)c1", "delta_h_a_to_b_kcal_per_mol": -13.4, "delta_g_a_to_b_kcal_per_mol": -14.5}
{"tautomer_a": "C=CCN(C)C(O)=CO", "tautomer_b": "C=CCN(C)C(=O)CO", "delta_h_a_to_b_kcal_per_mol": -26.0, "delta_g_a_to_b_kcal_per_mol": -26.4}
{"tautomer_a": "C=CCN(C)C(O)C=O", "tautomer_b": "C=CCN(C)C(=O)CO", "delta_h_a_to_b_kcal_per_mol": -19.1, "delta_g_a_to_b_kcal_per_mol": -19.0}
{"tautomer_a": "NCOC(=O)C(O)=CO", "tautomer_b": "NCOC(=O)C(O)C=O", "delta_h_a_to_b_kcal_per_mol": 0.8, "delta_g_a_to_b_kcal_per_mol": -0.1}
{"tautomer_a": "NCOC(=O)C(=O)CO", "tautomer_b": "NCOC(=O)C(O)C=O", "delta_h_a_to_b_kcal_per_mol": 0.5, "delta_g_a_to_b_kcal_per_mol": 0.0}
{"tautomer_a": "NCOC(O)=C(O)C=O", "tautomer_b": "NCOC(=O)C(O)C=O", "delta_h_a_to_b_kcal_per_mol": -9.7, "delta_g_a_to_b_kcal_per_mol": -10.2}
{"tautomer_a": "NCOC(O)C(=O)C=O", "tautomer_b": "NCOC(=O)C(O)C=O", "delta_h_a_to_b_kcal_per_mol": -17.8, "delta_g_a_to_b_kcal_per_mol": -18.0}
{"tautomer_a": "O=C(c1ccc(F)cc1)C(O)CO", "tautomer_b": "O=C(CO)C(O)c1ccc(F)cc1", "delta_h_a_to_b_kcal_per_mol": 2.6, "delta_g_a_to_b_kcal_per_mol": 2.0}
{"tautomer_a": "OC=C(O)C(O)c1ccc(F)cc1", "tautomer_b": "O=C(CO)C(O)c1ccc(F)cc1", "delta_h_a_to_b_kcal_per_mol": -9.0, "delta_g_a_to_b_kcal_per_mol": -9.1}
{"tautomer_a": "OCC(O)=C(O)c1ccc(F)cc1", "tautomer_b": "O=C(CO)C(O)c1ccc(F)cc1", "delta_h_a_to_b_kcal_per_mol": -7.0, "delta_g_a_to_b_kcal_per_mol": -7.4}
{"tautomer_a": "O=CC(O)C(O)c1ccc(F)cc1", "tautomer_b": "O=C(CO)C(O)c1ccc(F)cc1", "delta_h_a_to_b_kcal_per_mol": -2.0, "delta_g_a_to_b_kcal_per_mol": -2.7}